## Electron affinities of radicals, calculated (gas phase, 298.15 K, machine-learned potential, ±0.6 kcal/mol)

radical: anion | electron affinity (kcal/mol)
C#Cc1cccc(C([O])CCO)c1C#C: C#Cc1cccc(C([O-])CCO)c1C#C | 68.8
[C]#Cc1cccc2c1CCCC2: [C-]#Cc1cccc2c1CCCC2 | 72.7
[C]#Cc1cccc(C(C)(C)C)c1C(C)C: [C-]#Cc1cccc(C(C)(C)C)c1C(C)C | 73.9
C#Cc1cccc(CB([O])OCCc2ncc3[nH]ncc3n2)c1: C#Cc1cccc(CB([O-])OCCc2ncc3[nH]ncc3n2)c1 | 76.2
[C]#Cc1cccc(C(O)CCO)c1C#C: [C-]#Cc1cccc(C(O)CCO)c1C#C | 78.9
C#Cc1cccc(S([NH])(=O)=O)c1: C#Cc1cccc(S([NH-])(=O)=O)c1 | 81.1
[C]#Cc1cccc2cc(CCn3cnc(OC)n3)ncc12: [C-]#Cc1cccc2cc(CCn3cnc(OC)n3)ncc12 | 82.9
[C]#Cc1cccc(CC2CCCC(CC3CSc4ncsc43)C2)c1: [C-]#Cc1cccc(CC2CCCC(CC3CSc4ncsc43)C2)c1 | 83.6
[C]#Cc1cccc(S(N)(=O)=O)c1: [C-]#Cc1cccc(S(N)(=O)=O)c1 | 83.9
C#Cc1cccc(CB(O)OCCc2ncc3c(n2)C=N[N]3)c1: C#Cc1cccc(CB(O)OCCc2ncc3[n-]ncc3n2)c1 | 85.6
[C]#Cc1cccc(S(=O)(=O)c2nncs2)c1: [C-]#Cc1cccc(S(=O)(=O)c2nncs2)c1 | 86.1
[C]#Cc1c(C#C)cccc1C(O)CCO: [C-]#Cc1c(C#C)cccc1C(O)CCO | 86.9
[C]#Cc1cccc(CB(O)OCCc2ncc3[nH]ncc3n2)c1: [C-]#Cc1cccc(CB(O)OCCc2ncc3[nH]ncc3n2)c1 | 90.2